Bonds broken and formed, computed (gas phase, 298.15 K, bond dissociation enthalpies in kJ/mol, from a machine-learned potential, ±2 kJ/mol):

CN(C)CC(=O)Nc1nnc(F)o1 + methane (C) -> CCN(C)C + O=CNc1nnc(F)o1: ΔH 47.1 kJ/mol
  broken: C-C in CN(C)CC(=O)Nc1nnc(F)o1 351.0, C-H in methane (C) 438.0
  formed: C-C in CCN(C)C 339.8, C-H in O=CNc1nnc(F)o1 402.1